**Acidities (calculated, isolated molecules, 298.15 K, from a machine-learned potential, ±2 kJ/mol)**

**C#Cc1cc(CO)nc(C(N)=O)n1**

ion formed: atom | deprotonation enthalpy (kJ/mol)
[C-]#Cc1cc(CO)nc(C(N)=O)n1: C | 1473.6
C#Cc1cc(CO)nc(C([NH-])=O)n1: N | 1489.8
C#Cc1cc(C[O-])nc(C(N)=O)n1: O | 1491.9

**C#Cc1cc(Cc2ccccc2)nc(C(C)C)n1**

[C-]#Cc1cc(Cc2ccccc2)nc(C(C)C)n1: C | 1513.6

**C#Cc1cc(Cc2ccccc2)ncn1**

[C-]#Cc1cc(Cc2ccccc2)ncn1: C | 1510.9

**C#Cc1cc(NC(C)=O)nc(F)n1**

C#Cc1cc([N-]C(C)=O)nc(F)n1: N | 1402.4
C#Cc1cc(NC([CH2-])=O)nc(F)n1: C | 1469.1
[C-]#Cc1cc(NC(C)=O)nc(F)n1: C | 1493.1

**C#Cc1cc(OC(C)=O)nc(C#C)n1**

C#Cc1cc(OC([CH2-])=O)nc(C#C)n1: C | 1455.6
[C-]#Cc1cc(OC(C)=O)nc(C#C)n1: C | 1489.3
[C-]#Cc1nc(C#C)cc(OC(C)=O)n1: C | 1505.4

**C#Cc1cc(S)nc(C(C)C)n1**

C#Cc1cc([S-])nc(C(C)C)n1: S | 1373.1
[C-]#Cc1cc(S)nc(C(C)C)n1: C | 1506.3

**C#Cc1cc(SC)nc(C=C)n1**

[C-]#Cc1cc(SC)nc(C=C)n1: C | 1512.2

**C#Cc1cc(SC)nc([N+](=O)[O-])n1**

[C-]#Cc1cc(SC)nc([N+](=O)[O-])n1: C | 1471.3

**C#Cc1nc(C=C)cc(C(C)=O)n1**

C#Cc1nc(C=C)cc(C([CH2-])=O)n1: C | 1476.0
[C-]#Cc1nc(C=C)cc(C(C)=O)n1: C | 1515.0

**C#Cc1nc(O)cc(CN)n1**

C#Cc1nc([O-])cc(CN)n1: O | 1389.1
[C-]#Cc1nc(O)cc(CN)n1: C | 1520.6
C#Cc1nc(O)cc(C[NH-])n1: N | 1598.4

**C#Cc1nc(O)cc(SC)n1**

C#Cc1nc([O-])cc(SC)n1: O | 1392.7
[C-]#Cc1nc(O)cc(SC)n1: C | 1518.6

**C#Cc1nc(OC(C)=O)cc(C(C)=O)n1**

C#Cc1nc(OC([CH2-])=O)cc(C(C)=O)n1: C | 1456.1
C#Cc1nc(OC(C)=O)cc(C([CH2-])=O)n1: C | 1463.1
[C-]#Cc1nc(OC(C)=O)cc(C(C)=O)n1: C | 1494.6